Bond dissociation enthalpies, computed (gas phase, 298.15 K, machine-learned potential, ±0.02 eV)

**C=C(O)CCc1ccccc1**

bond	radicals formed	bond dissociation enthalpy (eV)
C-H	[CH]=C(O)CCc1ccccc1 + [H]	4.916
C-H	C=C(O)CCc1cc[c]cc1 + [H]	4.892
C-H	C=C(O)CCc1[c]cccc1 + [H]	4.891
C-H	C=C(O)CCc1c[c]ccc1 + [H]	4.873
C-O	C=[C]CCc1ccccc1 + [OH]	4.756
C-C	[CH2]CC(=C)O + [c]1ccccc1	4.488
C-C	C=[C]O + [CH2]Cc1ccccc1	4.451
C-H	C=C(O)C[CH]c1ccccc1 + [H]	3.882
C-H	C=C(O)[CH]Cc1ccccc1 + [H]	3.881
O-H	C=C([O])CCc1ccccc1 + [H]	3.677
C-C	[CH2]C(=C)O + [CH2]c1ccccc1	2.853

**N#Cc1ccc(CCC(Cl)CCO)cc1**

bond	radicals formed	bond dissociation enthalpy (eV)
C-C	[C]#N + OCCC(Cl)CCc1cc[c]cc1	5.825
C-H	N#Cc1[c]cc(CCC(Cl)CCO)cc1 + [H]	4.956
C-H	N#Cc1c[c]c(CCC(Cl)CCO)cc1 + [H]	4.900
O-H	N#Cc1ccc(CCC(Cl)CC[O])cc1 + [H]	4.536
C-C	N#Cc1cc[c]cc1 + [CH2]CC(Cl)CCO	4.533
C-H	N#Cc1ccc(CCC(Cl)[CH]CO)cc1 + [H]	4.336
C-H	N#Cc1ccc(C[CH]C(Cl)CCO)cc1 + [H]	4.275
C-H	N#Cc1ccc(CC[C](Cl)CCO)cc1 + [H]	4.164
C-H	N#Cc1ccc(CCC(Cl)C[CH]O)cc1 + [H]	4.113
C-O	[CH2]CC(Cl)CCc1ccc(C#N)cc1 + [OH]	4.088
C-C	[CH2]Cc1ccc(C#N)cc1 + OCC[CH]Cl	3.888
C-H	N#Cc1ccc([CH]CC(Cl)CCO)cc1 + [H]	3.868
C-C	N#Cc1ccc(CC[CH]Cl)cc1 + [CH2]CO	3.860
C-Cl	N#Cc1ccc(CC[CH]CCO)cc1 + [Cl]	3.760
C-C	[CH2]C(Cl)CCc1ccc(C#N)cc1 + [CH2]O	3.751
C-C	[CH2]c1ccc(C#N)cc1 + [CH2]C(Cl)CCO	3.343

**N#CC(O)C(=O)OCC=O**

bond	radicals formed	bond dissociation enthalpy (eV)
O-H	N#CC([O])C(=O)OCC=O + [H]	4.855
C-O	N#CC(O)[C]=O + [O]CC=O	4.447
C-C	[C]#N + O=CCOC(=O)[CH]O	4.258
C-H	N#CC(O)C(=O)O[CH]C=O + [H]	3.961
C-H	N#CC(O)C(=O)OC[C]=O + [H]	3.915
C-O	N#CC(O)C([O])=O + [CH2]C=O	3.693
C-O	N#C[CH]C(=O)OCC=O + [OH]	3.576
C-C	[CH2]OC(=O)C(O)C#N + [CH]=O	3.542
C-C	N#C[CH]O + O=[C]OCC=O	3.432
C-H	N#C[C](O)C(=O)OCC=O + [H]	3.427